**Computed acidities of FC=C=CS (isolated molecules, 298.15 K, from a machine-learned potential, ±0.4 kcal/mol)**

ion formed: atom; deprotonation enthalpy (kcal/mol)
FC=C=C[S-]: S; 334.6